Distorted molecules, computed positions (Å), relaxed positions (Å), forces (kJ/mol/Å, ±0.9) and work on the way back, half of force times distance (kJ/mol). Atoms in the order of the SMILES, hydrogens last

## CSCC(=C=O)c1ccccc1

atom x y z x0 y0 z0 Fx Fy Fz work
C1 -0.183 -2.833 -1.728 -0.196 -2.830 -1.741 -44.9 9.3 -56.6 0.7
S2 -0.008 -2.800 0.036 -0.026 -2.796 0.047 -6.1 -14.1 43.1 0.3
C3 1.376 -1.653 0.150 1.365 -1.636 0.180 -15.7 46.6 26.8 0.9
C4 1.090 -0.265 -0.359 1.087 -0.257 -0.356 44.5 -0.2 -92.0 -0.2
C5 1.710 0.065 -1.494 1.709 0.079 -1.474 -39.4 3.1 67.2 0.7
O6 2.272 0.359 -2.465 2.266 0.360 -2.454 11.2 -1.2 -22.0 -0.2
C7 0.181 0.682 0.273 0.169 0.696 0.289 -100.7 85.5 123.6 2.2
C8 -0.120 1.954 -0.267 -0.104 1.944 -0.286 113.6 -72.6 -178.9 3.0
C9 -0.997 2.832 0.323 -0.959 2.841 0.333 82.1 -30.7 -18.0 1.3
C10 -1.548 2.502 1.525 -1.565 2.514 1.543 -165.2 66.2 182.9 3.4
C11 -1.319 1.282 2.148 -1.304 1.278 2.120 170.8 21.2 -259.2 4.9
C12 -0.439 0.385 1.520 -0.447 0.374 1.501 18.7 -54.2 -24.0 0.5
H13 0.716 -3.209 -2.216 0.722 -3.178 -2.213 4.1 15.6 -2.6 0.3
H14 -0.995 -3.523 -1.956 -0.998 -3.528 -1.968 3.6 -0.1 6.4 0.0
H15 -0.482 -1.847 -2.114 -0.463 -1.847 -2.123 28.0 -27.6 6.3 0.2
H16 1.622 -1.562 1.203 1.600 -1.587 1.243 5.8 -22.5 21.3 0.6
H17 2.234 -2.076 -0.353 2.229 -2.072 -0.322 20.9 -9.8 -13.5 -0.3
H18 0.358 2.233 -1.247 0.356 2.217 -1.229 -51.3 -22.2 100.0 1.1
H19 -1.155 3.782 -0.122 -1.155 3.797 -0.130 -24.3 59.6 -28.1 0.6
H20 -2.215 3.225 2.040 -2.235 3.211 2.024 44.2 -50.0 -45.3 0.3
H21 -1.764 1.052 3.046 -1.773 1.007 3.055 -82.2 -49.2 174.7 2.3
H22 -0.240 -0.594 1.974 -0.276 -0.589 1.959 -17.4 47.1 -12.2 0.5

Sum of the work: 23.0 kJ/mol. Energy above the relaxed shape: 22.9 kJ/mol

## CSC/C(Br)=N/O

atom x y z x0 y0 z0 Fx Fy Fz work
C1 0.088 -0.973 -1.741 0.045 -1.031 -1.738 553.5 -903.2 426.4 14.9
S2 -0.831 -1.753 -0.332 -0.938 -1.722 -0.399 -13.3 46.4 -106.6 5.0
C3 -1.157 -0.176 0.487 -1.222 -0.210 0.550 -334.7 -128.6 79.3 15.6
C4 0.075 0.270 1.064 0.029 0.351 1.139 104.5 352.7 -87.7 8.6
Br5 0.696 -0.576 2.431 0.819 -0.602 2.562 181.4 -266.8 391.3 40.3
N6 0.608 1.352 0.688 0.521 1.416 0.648 -133.9 176.9 -287.2 17.2
O7 1.714 1.973 1.193 1.699 1.823 1.254 -89.9 -848.8 674.7 84.9
H8 0.930 -0.474 -1.279 0.967 -0.591 -1.361 53.1 -30.2 -32.9 4.1
H9 -0.424 -0.347 -2.153 -0.522 -0.283 -2.288 -587.8 646.1 -478.2 81.8
H10 0.346 -1.917 -2.404 0.290 -1.857 -2.401 -17.1 225.4 111.4 7.4
H11 -1.853 -0.470 1.390 -1.921 -0.478 1.340 105.4 63.8 -168.9 0.4
H12 -1.723 0.536 -0.167 -1.672 0.550 -0.088 86.5 -47.9 55.5 4.1
H13 1.813 2.625 0.674 1.905 2.632 0.779 92.4 714.3 -577.2 -23.6

Sum of the work: 260.6 kJ/mol. Energy above the relaxed shape: 242.6 kJ/mol

## O=C(NBr)NB(O)O

atom x y z x0 y0 z0 Fx Fy Fz work
O1 1.721 0.498 0.442 1.721 0.498 0.442 -10.5 2.2 -4.3 0.0
C2 0.660 0.842 -0.060 0.660 0.842 -0.060 22.8 4.1 7.3 0.0
N3 0.569 2.140 -0.564 0.569 2.140 -0.564 -2.9 -5.2 0.6 0.0
Br4 -1.080 2.996 -0.659 -1.080 2.996 -0.659 -1.8 0.3 -0.7 0.0
N5 -0.407 0.022 -0.235 -0.407 0.022 -0.235 -42.5 -35.8 -6.0 0.0
B6 -0.416 -1.376 0.167 -0.416 -1.376 0.167 -94.5 -148.0 5.8 0.0
O7 -1.567 -2.156 -0.049 -1.573 -2.046 -0.083 43.2 983.1 -262.8 58.4
O8 0.652 -1.959 0.749 0.652 -1.959 0.749 9.8 22.9 -2.9 0.0
H9 1.247 2.741 -0.120 1.247 2.741 -0.120 0.6 -0.8 0.2 0.0
H10 -1.226 0.416 -0.666 -1.226 0.416 -0.666 -1.4 3.4 -1.2 0.0
H11 -1.518 -2.961 0.198 -1.518 -2.961 0.198 75.3 -823.6 262.5 0.0
H12 1.372 -1.313 0.830 1.372 -1.313 0.830 1.9 -2.9 1.4 0.0

Sum of the work: 58.4 kJ/mol. Energy above the relaxed shape: 51.7 kJ/mol

## O=C(CS)NO

atom x y z x0 y0 z0 Fx Fy Fz work
O1 -0.229 -1.803 -0.465 -0.229 -1.803 -0.465 12.6 -224.9 60.8 0.0
C2 -0.120 -0.624 -0.152 -0.120 -0.624 -0.152 121.7 -365.2 144.2 0.0
C3 0.614 -0.197 1.098 0.614 -0.197 1.098 -11.6 27.6 -9.2 0.0
S4 0.705 1.577 1.440 0.705 1.577 1.440 -3.2 0.0 -4.9 0.0
N5 -0.563 0.164 -1.018 -0.616 0.344 -0.945 -146.4 1244.0 155.9 121.5
O6 -1.423 -0.089 -1.988 -1.423 -0.089 -1.988 -56.4 -236.8 -106.3 0.0
H7 0.094 -0.642 1.944 0.094 -0.642 1.944 -2.7 -0.6 -5.0 0.0
H8 1.609 -0.633 1.068 1.609 -0.633 1.068 -3.9 -0.4 -5.6 0.0
H9 1.583 1.877 0.477 1.583 1.877 0.477 -0.5 -0.3 0.5 0.0
H10 -0.876 1.247 -0.584 -0.876 1.247 -0.584 165.2 -374.3 -146.8 0.0
H11 -1.341 -1.058 -1.895 -1.341 -1.058 -1.895 -74.7 -69.1 -83.6 0.0

Sum of the work: 121.5 kJ/mol. Energy above the relaxed shape: 133.8 kJ/mol